Conformers of COC(=O)c1c(F)nc(Cl)c(F)c1/C=N/O, computed (gas phase, atoms numbered as in the SMILES, hydrogens last, from a machine-learned potential, ±0.004 eV):

conformer,shape,energy above the lowest (eV)
1,C1-O2-C3-O4 -4°; O2-C3-C5-C6 99°; C11-C13-C14-N15 171°; C14-N15-O16-H21 177°,0.000
2,C1-O2-C3-O4 2°; O2-C3-C5-C6 49°; C11-C13-C14-N15 -29°; C14-N15-O16-H21 -179°,0.042
3,C1-O2-C3-O4 -176°; O2-C3-C5-C6 81°; C11-C13-C14-N15 -159°; C14-N15-O16-H21 177°,0.227